Computed positions (Å) and forces (eV/Å, ±0.009), distorted molecules. Atoms in the order of the SMILES, hydrogens last

**[SiH3]c1ccc(-c2ccco2)[nH]1**

Energy above the relaxed shape: 0.458 eV

atom x y z Fx Fy Fz
Si1 2.245 -1.280 2.710 0.014 0.002 -0.022
C2 1.157 -1.230 1.218 0.007 -0.029 0.002
C3 0.744 -2.228 0.349 -0.002 0.004 -0.003
C4 -0.094 -1.651 -0.631 -0.017 0.017 -0.011
C5 -0.183 -0.302 -0.345 -0.035 -0.131 -0.082
C6 -0.895 0.765 -1.002 1.661 0.549 2.433
C7 -1.675 0.908 -2.033 -2.494 -5.936 -5.212
C8 -2.098 2.193 -2.228 -0.229 2.302 0.382
C9 -1.504 2.860 -1.210 0.166 0.492 0.378
O10 -0.764 2.006 -0.448 0.234 0.713 0.545
N11 0.573 -0.066 0.767 -0.041 0.036 -0.036
H12 3.596 -1.773 2.378 -0.011 0.003 0.001
H13 1.683 -2.144 3.764 -0.006 -0.006 0.010
H14 2.348 0.103 3.221 -0.002 0.005 0.004
H15 1.022 -3.266 0.416 0.004 0.007 0.006
H16 -0.581 -2.152 -1.450 0.005 0.002 0.002
H17 -1.979 -0.003 -2.725 0.692 2.074 1.573
H18 -2.738 2.619 -2.979 0.021 -0.157 -0.022
H19 -1.503 3.886 -0.898 0.031 0.038 0.052
H20 0.677 0.840 1.188 0.001 0.013 -0.002

**CO[C@](O)(Cc1cccs1)C(F)F**

Energy above the relaxed shape: 10.403 eV

atom x y z Fx Fy Fz
C1 -1.917 1.455 -1.676 1.099 3.397 6.527
O2 -1.268 1.091 -0.316 -7.967 -0.831 -3.761
C3 -0.030 1.126 -0.386 6.642 1.838 9.570
O4 0.677 0.759 -1.388 2.754 -6.205 -3.431
C5 0.300 0.312 1.161 3.398 2.334 0.172
C6 0.227 -1.225 1.050 -2.347 9.778 0.188
C7 1.126 -2.035 0.590 10.246 4.092 0.715
C8 0.679 -3.256 0.722 17.878 -8.615 -4.535
C9 -0.463 -3.191 0.925 -17.380 -14.265 -0.361
S10 -1.282 -1.921 1.025 -4.513 5.857 1.600
C11 0.523 2.663 -0.121 0.822 -3.408 -1.565
F12 -0.240 3.392 0.647 -0.170 0.595 2.013
F13 1.911 2.647 0.269 -3.004 0.627 -0.866
H14 -1.925 2.513 -1.550 -0.205 1.147 -0.355
H15 -2.871 1.206 -1.583 -3.733 -1.946 -0.169
H16 -1.352 1.287 -2.445 2.865 -2.063 -4.252
H17 0.916 -0.344 -1.331 -1.136 4.277 -0.101
H18 -0.213 1.016 1.963 0.055 -2.299 -1.593
H19 1.423 0.592 1.478 -2.079 -0.785 -1.111
H20 2.350 -1.782 0.624 -3.538 -0.379 -0.363
H21 1.541 -4.206 0.435 -3.363 2.563 1.009
H22 -1.211 -4.262 0.517 2.023 2.840 1.879
H23 0.253 2.971 -1.105 1.655 1.454 -1.210